A molecule relaxed and distorted, calculated positions (Å). Atoms in the order of the SMILES, hydrogens last

CC(=O)CC[C@](N)(O)C(=O)O:

Relaxed:
{"atoms": ["C", "C", "O", "C", "C", "C", "N", "O", "C", "O", "O", "H", "H", "H", "H", "H", "H", "H", "H", "H", "H", "H"],
 "positions": [[2.523, -0.318, 1.722], [1.076, 0.011, 1.511], [0.2, -0.478, 2.197], [0.775, 0.996, 0.404], [-0.675, 1.054, -0.063], [-1.267, -0.254, -0.621], [-2.314, 0.073, -1.572], [-1.805, -1.069, 0.382], [-0.154, -1.015, -1.378], [0.681, -1.668, -0.816], [-0.149, -0.818, -2.7], [2.659, -0.827, 2.671], [3.14, 0.579, 1.674], [2.829, -0.976, 0.907], [1.451, 0.796, -0.428], [1.062, 1.979, 0.79], [-1.327, 1.354, 0.759], [-0.744, 1.813, -0.843], [-2.937, -0.725, -1.638], [-2.869, 0.841, -1.218], [-1.204, -1.052, 1.142], [-0.952, -0.297, -2.884]]}

1.418 eV higher:
{"atoms": ["C", "C", "O", "C", "C", "C", "N", "O", "C", "O", "O", "H", "H", "H", "H", "H", "H", "H", "H", "H", "H", "H"],
 "positions": [[2.508, -0.315, 1.652], [1.119, 0.051, 1.603], [0.166, -0.478, 2.217], [0.794, 0.985, 0.463], [-0.656, 1.017, -0.064], [-1.261, -0.312, -0.625], [-2.319, 0.106, -1.536], [-1.812, -1.092, 0.371], [-0.151, -0.93, -1.297], [0.623, -1.712, -0.821], [-0.137, -0.831, -2.656], [2.631, -0.863, 2.656], [3.138, 0.572, 1.667], [2.879, -0.993, 0.874], [1.462, 0.836, -0.535], [1.015, 1.986, 0.749], [-1.345, 1.351, 0.794], [-0.769, 1.783, -0.829], [-2.949, -0.716, -1.601], [-2.831, 0.856, -1.269], [-1.197, -1.076, 1.14], [-0.906, -0.368, -2.857]]}